Calculated positions (Å), a relaxed molecule. Atoms in the order of the SMILES, hydrogens last

C=CCCC(=O)OC(=O)CCOC

atom x y z
C1 4.74 0.05 -2.52
C2 4.33 0.48 -1.33
C3 2.98 1.06 -1.06
C4 2.21 0.21 -0.05
C5 0.88 0.81 0.32
O6 0.42 1.84 -0.11
O7 0.26 0.03 1.25
C8 -1.07 0.28 1.60
O9 -1.37 0.15 2.74
C10 -2.03 0.61 0.48
C11 -3.37 -0.05 0.74
O12 -3.20 -1.44 0.60
C13 -4.35 -2.15 1.00
H14 5.73 -0.36 -2.65
H15 4.10 0.11 -3.39
H16 5.00 0.41 -0.48
H17 3.07 2.07 -0.66
H18 2.41 1.14 -1.98
H19 2.77 0.08 0.87
H20 2.03 -0.79 -0.44
H21 -1.64 0.28 -0.47
H22 -2.13 1.69 0.45
H23 -3.72 0.19 1.75
H24 -4.11 0.32 0.03
H25 -4.58 -1.97 2.05
H26 -5.21 -1.86 0.39
H27 -4.14 -3.20 0.85

Angles: C1–C2–C3 124°, C2–C3–C4 111°, C3–C4–C5 113°, C4–C5–O6 126°, C4–C5–O7 110°, O6–C5–O7 124°, C5–O7–C8 120°, O7–C8–O9 118°, O7–C8–C10 117°, O9–C8–C10 125°, C8–C10–C11 110°, C10–C11–O12 108°, C11–O12–C13 112°